**Conformers, calculated (isolated molecules, atoms numbered as in the SMILES, hydrogens last, ±0.4 kJ/mol)**

**CC(=O)c1cc2cccc(F)c2[nH]1**

conformer: shape | energy above the lowest (kJ/mol)
- 1: C1-C2-C4-C5 0° | 0.0
- 2: C1-C2-C4-C5 -180° | 16.7

**O=CCO[SiH2][N+](=O)[O-]**

- 1: O1-C2-C3-O4 4°; C2-C3-O4-Si5 -23°; C3-O4-Si5-N6 -47°; O4-Si5-N6-O7 -4° | 0.0
- 2: O1-C2-C3-O4 -5°; C2-C3-O4-Si5 68°; C3-O4-Si5-N6 76°; O4-Si5-N6-O7 -32° | 10.1
- 3: O1-C2-C3-O4 172°; C2-C3-O4-Si5 -168°; C3-O4-Si5-N6 -66°; O4-Si5-N6-O7 14° | 16.5

**CCOCc1ccnc(/C=C/[C@@]2(Cl)CCN(/C=N\O)C2)n1**

- 1: C1-C2-O3-C4 180°; C2-O3-C4-C5 -179°; O3-C4-C5-C6 1°; N8-C9-C10-C11 2°; C10-C11-C12-Cl13 -117° | 0.0
- 2: C1-C2-O3-C4 -178°; C2-O3-C4-C5 79°; O3-C4-C5-C6 19°; N8-C9-C10-C11 -178°; C10-C11-C12-Cl13 -118° | 2.4
- 3: C1-C2-O3-C4 179°; C2-O3-C4-C5 -78°; O3-C4-C5-C6 -22°; N8-C9-C10-C11 0°; C10-C11-C12-Cl13 -119° | 2.7
- 4: C1-C2-O3-C4 71°; C2-O3-C4-C5 171°; O3-C4-C5-C6 -4°; N8-C9-C10-C11 178°; C10-C11-C12-Cl13 -120° | 4.8
- 5: C1-C2-O3-C4 -72°; C2-O3-C4-C5 -171°; O3-C4-C5-C6 -1°; N8-C9-C10-C11 -1°; C10-C11-C12-Cl13 115° | 5.7

**CCOCc1ccnc(/C=C\[C@@]2(Cl)CCN(/C=N\O)C2)n1**

- 1: C1-C2-O3-C4 180°; C2-O3-C4-C5 180°; O3-C4-C5-C6 -4°; N8-C9-C10-C11 180°; C10-C11-C12-Cl13 178° | 0.0
- 2: C1-C2-O3-C4 -180°; C2-O3-C4-C5 -178°; O3-C4-C5-C6 4°; N8-C9-C10-C11 154°; C10-C11-C12-Cl13 -50° | 6.5
- 3: C1-C2-O3-C4 179°; C2-O3-C4-C5 179°; O3-C4-C5-C6 -4°; N8-C9-C10-C11 -27°; C10-C11-C12-Cl13 -52° | 7.8
- 4: C1-C2-O3-C4 -73°; C2-O3-C4-C5 -68°; O3-C4-C5-C6 143°; N8-C9-C10-C11 -168°; C10-C11-C12-Cl13 173° | 8.6
- 5: C1-C2-O3-C4 70°; C2-O3-C4-C5 170°; O3-C4-C5-C6 -1°; N8-C9-C10-C11 9°; C10-C11-C12-Cl13 175° | 9.1

**O=C(N[C@@H]1OCC[C@@H]1/C=N\O)c1cccc([N+](=O)[O-])c1**

- 1: O1-C2-N3-C4 0°; C2-N3-C4-O5 -98°; C7-C8-C9-N10 -46°; C9-N10-O11-H29 178°; O1-C2-C12-C13 16°; hydrogen bond N3-H···O11 2.00 Å | 0.0
- 2: O1-C2-N3-C4 -14°; C2-N3-C4-O5 -145°; C7-C8-C9-N10 74°; C9-N10-O11-H29 177°; O1-C2-C12-C13 15° | 3.2
- 3: O1-C2-N3-C4 -14°; C2-N3-C4-O5 -145°; C7-C8-C9-N10 74°; C9-N10-O11-H29 177°; O1-C2-C12-C13 -161° | 6.8
- 4: O1-C2-N3-C4 -6°; C2-N3-C4-O5 -165°; C7-C8-C9-N10 79°; C9-N10-O11-H29 177°; O1-C2-C12-C13 16° | 9.3
- 5: O1-C2-N3-C4 -7°; C2-N3-C4-O5 -165°; C7-C8-C9-N10 80°; C9-N10-O11-H29 177°; O1-C2-C12-C13 -160° | 12.3

**O=C(N[C@@H]1OCC[C@H]1/C=N/O)c1cccc([N+](=O)[O-])c1**

- 1: O1-C2-N3-C4 -9°; C2-N3-C4-O5 -164°; C7-C8-C9-N10 -3°; C9-N10-O11-H29 180°; O1-C2-C12-C13 18° | 0.0
- 2: O1-C2-N3-C4 -8°; C2-N3-C4-O5 -173°; C7-C8-C9-N10 -2°; C9-N10-O11-H29 180°; O1-C2-C12-C13 19° | 2.1
- 3: O1-C2-N3-C4 -9°; C2-N3-C4-O5 -164°; C7-C8-C9-N10 -3°; C9-N10-O11-H29 180°; O1-C2-C12-C13 -161° | 3.4